## Reaction thermochemistry, computed (gas phase, 298.15 K, ±1.5 to 3 kJ/mol)

reaction: type; reaction enthalpy (kJ/mol); ΔG (kJ/mol)
CN=COC(F)(F)F + ClCl ⇌ FC(F)(F)OC=NCCl + Cl: chlorination of a saturated carbon; -111; -105
CN=COC(F)(F)F + [H][H] ⇌ CNCOC(F)(F)F: hydrogenation of the C=N bond; -93; -54
CN=COc1ccccc1 + [H][H] ⇌ CNCOc1ccccc1: hydrogenation of the C=N bond; -77; -39
CN=COc1ccccc1 + ClCl ⇌ CN=COc1ccc(Cl)cc1 + Cl: chlorination of the aromatic ring; -122; -120
CN=COc1ccccc1 + O[N+](=O)[O-] ⇌ CN=COc1ccc([N+](=O)[O-])cc1 + O: nitration of the aromatic ring with nitric acid; -128; -123
CN=COc1ccccc1 + ClCl ⇌ CN=COc1ccccc1Cl + Cl: chlorination of the aromatic ring; -120; -117
CN=CS(C)=O + ClCl ⇌ CS(=O)C=NCCl + Cl: chlorination of a saturated carbon; -111; -109
CN=CS(C)=O + ClCl ⇌ CN=CS(=O)CCl + Cl: chlorination of a saturated carbon; -102; -100
CN=CS(C)=O + [H][H] ⇌ CNCS(C)=O: hydrogenation of the C=N bond; -109; -71
CN=CSC + OO ⇌ CN=CS(C)=O + O: oxidation of the sulfur atom with hydrogen peroxide; -183; -179
CN=CSC + ClCl ⇌ CSC=NCCl + Cl: chlorination of a saturated carbon; -119; -117
CN=CSC + [H][H] ⇌ CNCSC: hydrogenation of the C=N bond; -72; -37
CN=CSC + ClCl ⇌ CN=CSCCl + Cl: chlorination of a saturated carbon; -101; -102
CN=C[SiH3] + [H][H] ⇌ CNC[SiH3]: hydrogenation of the C=N bond; -104; -67
CN=C[SiH3] + ClCl ⇌ [SiH3]C=NCCl + Cl: chlorination of a saturated carbon; -125; -121
CN=C[Si](C)(C)C + ClCl ⇌ CN=C[Si](C)(C)CCl + Cl: chlorination of a saturated carbon; -109; -107
CN=C[Si](C)(C)C + [H][H] ⇌ CNC[Si](C)(C)C: hydrogenation of the C=N bond; -92; -55
CN=C[Si](C)(C)C + ClCl ⇌ C[Si](C)(C)C=NCCl + Cl: chlorination of a saturated carbon; -118; -116